**Effects of one substituent (computed, isolated molecules, 298.15 K, from a machine-learned potential, ±0.5 kcal/mol)**

Bond dissociation enthalpy

{"substituent": "methoxy", "molecule": "COCCOCOCOC", "product": "CO[CH]OCOCCOC + [H]", "bond_dissociation_enthalpy_kcal_per_mol": 97.0}
{"substituent": "difluoromethyl", "molecule": "COCCOCOCC(F)F", "product": "COCCOCO[CH]C(F)F + [H]", "bond_dissociation_enthalpy_kcal_per_mol": 95.9}
{"substituent": "chloro", "molecule": "COCCOCOCCl", "product": "COCCOCO[CH]Cl + [H]", "bond_dissociation_enthalpy_kcal_per_mol": 97.9}
{"substituent": "carboxy", "molecule": "COCCOCOCC(=O)O", "product": "COCCOCO[CH]C(=O)O + [H]", "bond_dissociation_enthalpy_kcal_per_mol": 88.0}
{"substituent": "4-fluorophenyl", "molecule": "COCCOCOCc1ccc(F)cc1", "product": "COCCOCO[CH]c1ccc(F)cc1 + [H]", "bond_dissociation_enthalpy_kcal_per_mol": 85.5}

{"substituent": "methoxycarbonyl", "molecule": "COC(=O)CNS(=O)(=O)c1cccc(N(C)C)c1", "product": "COC(=O)CNS(=O)(=O)c1[c]ccc(N(C)C)c1 + [H]", "bond_dissociation_enthalpy_kcal_per_mol": 115.6}
{"substituent": "methyl", "molecule": "CCNS(=O)(=O)c1cccc(N(C)C)c1", "product": "CCNS(=O)(=O)c1[c]ccc(N(C)C)c1 + [H]", "bond_dissociation_enthalpy_kcal_per_mol": 115.3}
{"substituent": "acetyl", "molecule": "CC(=O)CNS(=O)(=O)c1cccc(N(C)C)c1", "product": "CC(=O)CNS(=O)(=O)c1[c]ccc(N(C)C)c1 + [H]", "bond_dissociation_enthalpy_kcal_per_mol": 115.8}
{"substituent": "nitro", "molecule": "CN(C)c1cccc(S(=O)(=O)NC[N+](=O)[O-])c1", "product": "CN(C)c1cc[c]c(S(=O)(=O)NC[N+](=O)[O-])c1 + [H]", "bond_dissociation_enthalpy_kcal_per_mol": 115.9}
{"substituent": "acetoxy", "molecule": "CC(=O)OCNS(=O)(=O)c1cccc(N(C)C)c1", "product": "CC(=O)OCNS(=O)(=O)c1[c]ccc(N(C)C)c1 + [H]", "bond_dissociation_enthalpy_kcal_per_mol": 115.6}

Deprotonation enthalpy

{"substituent": "methylsulfonyl", "molecule": "C=C(C)c1cc(S(C)(=O)=O)[nH]n1", "product": "C=C(C)c1cc(S(C)(=O)=O)[n-]n1", "deprotonation_enthalpy_kcal_per_mol": 331.6}
{"substituent": "4-cyanophenyl", "molecule": "C=C(C)c1cc(-c2ccc(C#N)cc2)[nH]n1", "product": "C=C(C)c1cc(-c2ccc(C#N)cc2)[n-]n1", "deprotonation_enthalpy_kcal_per_mol": 332.8}
{"substituent": "cyclopropyl", "molecule": "C=C(C)c1cc(C2CC2)[nH]n1", "product": "C=C(C)c1cc(C2CC2)[n-]n1", "deprotonation_enthalpy_kcal_per_mol": 349.2}
{"substituent": "H", "molecule": "C=C(C)c1cc[nH]n1", "product": "C=C(C)c1cc[n-]n1", "deprotonation_enthalpy_kcal_per_mol": 349.9}
{"substituent": "4-pyridyl", "molecule": "C=C(C)c1cc(-c2ccncc2)[nH]n1", "product": "C=C(C)c1cc(-c2ccncc2)[n-]n1", "deprotonation_enthalpy_kcal_per_mol": 336.7}